Reaction enthalpies from bond strengths (computed, gas phase, 298.15 K, bond dissociation enthalpies in kcal/mol, ±0.5 kcal/mol)

NC(=O)c1ccnc(Cl)n1 + S → NS + O=Cc1ccnc(Cl)n1
Broken: N-C in NC(=O)c1ccnc(Cl)n1 106.8, S-H in S 90.9
Formed: N-S in NS 66.6, C-H in O=Cc1ccnc(Cl)n1 94.2
ΔH = 197.7 - 160.8 = 36.9 kcal/mol